Computed conformers (gas phase, atoms numbered as in the SMILES, hydrogens last, machine-learned potential, ±0.004 eV):

CP(C)[C@@]12COCC[C@]1(C#N)CCCO2

conformer  shape                                                                                                                                                                     energy above the lowest (eV)
1          C1-P2-C4-C5 -30°; P2 on C4 equatorial; O15 on C4 axial; C10 on C9 axial; C12 on C9 equatorial; P2 on C4 axial; C5 on C4 equatorial; C8 on C9 axial; C10 on C9 equatorial  0.000
2          C1-P2-C4-C5 -40°; P2 on C4 equatorial; O15 on C4 axial; C10 on C9 axial; C12 on C9 equatorial; P2 on C4 axial; C5 on C4 equatorial; C8 on C9 axial; C10 on C9 equatorial  0.159
3          C1-P2-C4-C5 90°; P2 on C4 equatorial; O15 on C4 axial; C10 on C9 axial; C12 on C9 equatorial; P2 on C4 axial; C5 on C4 equatorial; C8 on C9 axial; C10 on C9 equatorial   0.162
4          C1-P2-C4-C5 -35°                                                                                                                                                          0.163

CS(=O)(=O)CNC(=O)NC[N+](=O)[O-]

conformer  shape                                                                                                                      energy above the lowest (eV)
1          C1-S2-C5-N6 71°; S2-C5-N6-C7 -96°; C5-N6-C7-O8 -13°; N6-C7-N9-C10 -167°; C7-N9-C10-N11 72°                                 0.000
2          C1-S2-C5-N6 -72°; S2-C5-N6-C7 95°; C5-N6-C7-O8 7°; N6-C7-N9-C10 -169°; C7-N9-C10-N11 76°                                   0.045
3          C1-S2-C5-N6 48°; S2-C5-N6-C7 90°; C5-N6-C7-O8 156°; N6-C7-N9-C10 -169°; C7-N9-C10-N11 72°; hydrogen bond N9-H···O4 1.92 Å  0.081
4          C1-S2-C5-N6 70°; S2-C5-N6-C7 -95°; C5-N6-C7-O8 -1°; N6-C7-N9-C10 23°; C7-N9-C10-N11 -94°; hydrogen bond N6-H···O12 2.12 Å  0.167

CC(=O)c1cnc(Cl)cn1

conformer  shape             energy above the lowest (eV)
1          C1-C2-C4-C5 180°  0.000
2          C1-C2-C4-C5 -1°   0.208

CC(=O)CC(=O)N(C)CC1CC1

conformer  shape                                                                                       energy above the lowest (eV)
1          C1-C2-C4-C5 -70°; C2-C4-C5-O6 98°; C4-C5-N7-C8 -9°; C5-N7-C9-C10 100°; N7-C9-C10-C11 -77°   0.000
2          C1-C2-C4-C5 68°; C2-C4-C5-O6 -99°; C4-C5-N7-C8 -5°; C5-N7-C9-C10 97°; N7-C9-C10-C11 -146°   0.002
3          C1-C2-C4-C5 -74°; C2-C4-C5-O6 95°; C4-C5-N7-C8 180°; C5-N7-C9-C10 103°; N7-C9-C10-C11 157°  0.014
4          C1-C2-C4-C5 71°; C2-C4-C5-O6 -97°; C4-C5-N7-C8 177°; C5-N7-C9-C10 95°; N7-C9-C10-C11 157°   0.014
5          C1-C2-C4-C5 -73°; C2-C4-C5-O6 94°; C4-C5-N7-C8 7°; C5-N7-C9-C10 -86°; N7-C9-C10-C11 -88°    0.018

O=N[C@@H](CC(=O)O)Cc1ccco1

conformer  shape                                                                                       energy above the lowest (eV)
1          O1-N2-C3-C4 -3°; N2-C3-C4-C5 -172°; C3-C4-C5-O6 14°; C4-C5-O7-H17 -179°; N2-C3-C8-C9 -75°   0.000
2          O1-N2-C3-C4 153°; N2-C3-C4-C5 -67°; C3-C4-C5-O6 -6°; C4-C5-O7-H17 179°; N2-C3-C8-C9 -177°   0.029
3          O1-N2-C3-C4 -145°; N2-C3-C4-C5 -165°; C3-C4-C5-O6 9°; C4-C5-O7-H17 -179°; N2-C3-C8-C9 -84°  0.033
4          O1-N2-C3-C4 144°; N2-C3-C4-C5 56°; C3-C4-C5-O6 51°; C4-C5-O7-H17 -179°; N2-C3-C8-C9 -175°   0.063
5          O1-N2-C3-C4 133°; N2-C3-C4-C5 -172°; C3-C4-C5-O6 4°; C4-C5-O7-H17 -179°; N2-C3-C8-C9 67°    0.076

C=C(N)/C=C/c1ccc(C(F)(F)F)cc1

conformer  shape                                                                       energy above the lowest (eV)
1          C1-C2-N3-H18 13°; C1-C2-C4-C5 170°; C4-C5-C6-C7 168°; C8-C9-C10-F11 10°     0.000
2          C1-C2-N3-H18 139°; C1-C2-C4-C5 170°; C4-C5-C6-C7 -14°; C8-C9-C10-F11 20°    0.001
3          C1-C2-N3-H18 -24°; C1-C2-C4-C5 -35°; C4-C5-C6-C7 160°; C8-C9-C10-F11 -165°  0.149